# Calculated enthalpies of isomers of C10H14O2S (gas phase, 298.15 K, ±0.01 eV)

isomer	relative enthalpy (eV)
C=C[C@H](S/C=C\OC(C)=O)C1CC1	0.000
C=C[C@H](S/C=C/OC(C)=O)C1CC1	0.046